Computed bond lengths and angles (isolated molecules, atoms numbered as in the SMILES, hydrogens last)

CN[C@@]12CCC[C@@H](OC)[C@@H]1[C@H](C#N)CN(P(C)C)C2:

| bond | length (Å) |
| --- | --- |
| C1-N2 | 1.460 |
| N2-C3 | 1.471 |
| C3-C4 | 1.529 |
| C4-C5 | 1.523 |
| C5-C6 | 1.519 |
| C6-C7 | 1.520 |
| C7-O8 | 1.415 |
| O8-C9 | 1.410 |
| C7-C10 | 1.530 |
| C10-C11 | 1.545 |
| C11-C12 | 1.467 |
| C12#N13 | 1.157 |
| C11-C14 | 1.537 |
| C14-N15 | 1.450 |
| N15-P16 | 1.711 |
| P16-C17 | 1.830 |
| P16-C18 | 1.840 |
| N15-C19 | 1.458 |
| C10-C3 | 1.551 |
| C19-C3 | 1.540 |

| angle | value (degrees) |
| --- | --- |
| C1-N2-C3 | 116.0 |
| N2-C3-C4 | 109.0 |
| N2-C3-C10 | 106.8 |
| N2-C3-C19 | 110.7 |
| C4-C3-C10 | 110.5 |
| C4-C3-C19 | 110.0 |
| C10-C3-C19 | 109.7 |
| C3-C4-C5 | 113.8 |
| C4-C5-C6 | 110.1 |
| C5-C6-C7 | 111.5 |
| C6-C7-O8 | 109.8 |
| C6-C7-C10 | 111.8 |
| O8-C7-C10 | 106.3 |
| C7-O8-C9 | 114.1 |

CN[C@@]12CCC[C@@H](OC)[C@H]1[C@H](C#N)CN(P(C)C)C2:

| bond | length (Å) |
| --- | --- |
| C1-N2 | 1.454 |
| N2-C3 | 1.464 |
| C3-C4 | 1.535 |
| C4-C5 | 1.524 |
| C5-C6 | 1.525 |
| C6-C7 | 1.526 |
| C7-O8 | 1.425 |
| O8-C9 | 1.414 |
| C7-C10 | 1.527 |
| C10-C11 | 1.535 |
| C11-C12 | 1.463 |
| C12#N13 | 1.157 |
| C11-C14 | 1.542 |
| C14-N15 | 1.445 |
| N15-P16 | 1.701 |
| P16-C17 | 1.837 |
| P16-C18 | 1.834 |
| N15-C19 | 1.450 |
| C10-C3 | 1.542 |
| C19-C3 | 1.537 |

| angle | value (degrees) |
| --- | --- |
| C1-N2-C3 | 116.6 |
| N2-C3-C4 | 114.0 |
| N2-C3-C10 | 108.8 |
| N2-C3-C19 | 108.9 |
| C4-C3-C10 | 108.0 |
| C4-C3-C19 | 109.7 |
| C10-C3-C19 | 107.1 |
| C3-C4-C5 | 111.3 |
| C4-C5-C6 | 110.6 |
| C5-C6-C7 | 112.3 |
| C6-C7-O8 | 111.9 |
| C6-C7-C10 | 110.8 |
| O8-C7-C10 | 108.6 |
| C7-O8-C9 | 113.0 |

CN[C@@]12CCC[C@@H](OC)[C@H]1[C@@](CN)(SCc1cnnnc1)CC2:

| bond | length (Å) |
| --- | --- |
| C1-N2 | 1.456 |
| N2-C3 | 1.470 |
| C3-C4 | 1.531 |
| C4-C5 | 1.531 |
| C5-C6 | 1.532 |
| C6-C7 | 1.534 |
| C7-O8 | 1.426 |
| O8-C9 | 1.416 |
| C7-C10 | 1.521 |
| C10-C11 | 1.552 |
| C11-C12 | 1.553 |
| C12-N13 | 1.448 |
| C11-S14 | 1.828 |
| S14-C15 | 1.820 |
| C15-C16 | 1.492 |
| C16:C17 | 1.384 |
| C17:N18 | 1.334 |
| N18:N19 | 1.324 |
| N19:N20 | 1.321 |
| N20:C21 | 1.336 |
| C11-C22 | 1.547 |
| C22-C23 | 1.536 |
| C10-C3 | 1.535 |
| C21:C16 | 1.384 |
| C23-C3 | 1.531 |

| angle | value (degrees) |
| --- | --- |
| C1-N2-C3 | 115.7 |
| N2-C3-C4 | 113.6 |
| N2-C3-C10 | 110.2 |
| N2-C3-C23 | 108.4 |
| C4-C3-C10 | 107.5 |
| C4-C3-C23 | 116.2 |
| C10-C3-C23 | 100.0 |
| C3-C4-C5 | 110.0 |
| C4-C5-C6 | 112.5 |
| C5-C6-C7 | 112.3 |
| C6-C7-O8 | 109.9 |
| C6-C7-C10 | 107.4 |
| O8-C7-C10 | 112.3 |
| C7-O8-C9 | 111.7 |

CN[C@@]12CCC[C@H](OC)[C@@H]1[C@@](CN)(SCc1cnnnc1)CC2:

| bond | length (Å) |
| --- | --- |
| C1-N2 | 1.457 |
| N2-C3 | 1.462 |
| C3-C4 | 1.533 |
| C4-C5 | 1.522 |
| C5-C6 | 1.526 |
| C6-C7 | 1.522 |
| C7-O8 | 1.429 |
| O8-C9 | 1.415 |
| C7-C10 | 1.532 |
| C10-C11 | 1.570 |
| C11-C12 | 1.543 |
| C12-N13 | 1.448 |
| C11-S14 | 1.841 |
| S14-C15 | 1.812 |
| C15-C16 | 1.503 |
| C16:C17 | 1.386 |
| C17:N18 | 1.335 |
| N18:N19 | 1.324 |
| N19:N20 | 1.321 |
| N20:C21 | 1.335 |
| C11-C22 | 1.554 |
| C22-C23 | 1.520 |
| C10-C3 | 1.551 |
| C21:C16 | 1.384 |
| C23-C3 | 1.534 |

| angle | value (degrees) |
| --- | --- |
| C1-N2-C3 | 115.7 |
| N2-C3-C4 | 109.7 |
| N2-C3-C10 | 107.9 |
| N2-C3-C23 | 115.5 |
| C4-C3-C10 | 110.9 |
| C4-C3-C23 | 110.5 |
| C10-C3-C23 | 102.1 |
| C3-C4-C5 | 112.5 |
| C4-C5-C6 | 110.5 |
| C5-C6-C7 | 109.7 |
| C6-C7-O8 | 112.8 |
| C6-C7-C10 | 114.8 |
| O8-C7-C10 | 109.6 |
| C7-O8-C9 | 113.0 |